## Reaction thermochemistry (calculated, gas phase, 298.15 K, ±0.019 to 0.05 eV)

reaction: reaction enthalpy (eV)
C[Si](C)(C)CCc1ccccc1Cl + Cl -> C[Si](C)(C)CCc1ccccc1 + ClCl: 1.304
C[Si](C)(C)CCc1ccc(Cl)cc1 + Cl -> C[Si](C)(C)CCc1ccccc1 + ClCl: 1.280
C[Si](C)(C)CCc1ccc([N+](=O)[O-])cc1 + O -> C[Si](C)(C)CCc1ccccc1 + O[N+](=O)[O-]: 1.348
C[Si](C)(C)CCc1cccc([N+](=O)[O-])c1 + O -> C[Si](C)(C)CCc1ccccc1 + O[N+](=O)[O-]: 1.348
Cc1ccc(CCCl)cc1 + Br -> Cc1ccc(CCBr)cc1 + Cl: -0.096
Cc1ccc(CCBr)cc1Cl + Cl -> Cc1ccc(CCBr)cc1 + ClCl: 1.309
Cc1ccc(CCBr)c([N+](=O)[O-])c1 + O -> Cc1ccc(CCBr)cc1 + O[N+](=O)[O-]: 1.242
ClCc1ccc(CCBr)cc1 + Cl -> Cc1ccc(CCBr)cc1 + ClCl: 1.176
Cc1ccc(CCN)c([N+](=O)[O-])c1 + O -> Cc1ccc(CCN)cc1 + O[N+](=O)[O-]: 1.246
Cc1ccc(CCN)cc1[N+](=O)[O-] + O -> Cc1ccc(CCN)cc1 + O[N+](=O)[O-]: 1.267
Cc1ccc(CCN)c(Cl)c1 + Cl -> Cc1ccc(CCN)cc1 + ClCl: 1.307
CCN + Cc1ccc(C)cc1 -> Cc1ccc(CCN)cc1 + C: -0.159
Cc1ccc(CCc2ccc([N+](=O)[O-])c(Cl)c2)cc1 + Cl -> Cc1ccc(CCc2ccc([N+](=O)[O-])cc2)cc1 + ClCl: 0.980
Cc1ccc(CCc2ccc([N+](=O)[O-])cc2)cc1[N+](=O)[O-] + O -> Cc1ccc(CCc2ccc([N+](=O)[O-])cc2)cc1 + O[N+](=O)[O-]: 1.250
Cc1ccc(CCc2ccc([N+](=O)[O-])cc2)c([N+](=O)[O-])c1 + O -> Cc1ccc(CCc2ccc([N+](=O)[O-])cc2)cc1 + O[N+](=O)[O-]: 1.246
Cc1ccc(CCc2ccc(N)cc2)cc1 + 2 O -> Cc1ccc(CCc2ccc([N+](=O)[O-])cc2)cc1 + 3 [H][H]: 4.681
Cc1ccc(CCc2cc(Cl)co2)cc1 + Cl -> Cc1ccc(CCc2ccco2)cc1 + ClCl: 1.147
ClCc1ccc(CCc2ccco2)cc1 + Cl -> Cc1ccc(CCc2ccco2)cc1 + ClCl: 1.199
CCc1ccco1 + Cc1ccc(C)cc1 -> Cc1ccc(CCc2ccco2)cc1 + C: -0.162
Cc1ccc(CC(Cl)c2ccco2)cc1 + Cl -> Cc1ccc(CCc2ccco2)cc1 + ClCl: 1.265
CCC1CCC1 + CCl -> ClCCC1CCC1 + C: -0.214
ClCCC1CCC1Cl + Cl -> ClCCC1CCC1 + ClCl: 1.407
C=CC1CCC1 + Cl -> ClCCC1CCC1: -0.645
OCCC1CCC1 + Cl -> ClCCC1CCC1 + O: -0.296
ClC(Cl)CC1CO1 + Cl -> ClCCC1CO1 + ClCl: 1.179
ClCCC1OC1Cl + Cl -> ClCCC1CO1 + ClCl: 1.324
C=CC1CO1 + Cl -> ClCCC1CO1: -0.634
OCC(O)CCCl -> ClCCC1CO1 + O: 0.989
ClCCC(Cl)C1CCC1 + Cl -> ClCCCC1CCC1 + ClCl: 1.427
CCC(C)CCCCl -> ClCCCC1CCC1 + [H][H]: 1.485
CC1CCC1 + CCCCl -> ClCCCC1CCC1 + C: -0.126
OCCCC1CCC1 + Cl -> ClCCCC1CCC1 + O: -0.293
CCCl + CCOc1ccccc1 -> ClCCCOc1ccccc1 + C: -0.125
C=CCOc1ccccc1 + Cl -> ClCCCOc1ccccc1: -0.725
ClCCCOc1cccc(Cl)c1 + Cl -> ClCCCOc1ccccc1 + ClCl: 1.280
CCCOc1ccccc1 + CCl -> ClCCCOc1ccccc1 + C: -0.213
ClCC(Cl)Cc1ccco1 + Cl -> ClCCCc1ccco1 + ClCl: 1.260
ClCCCc1ccc(Cl)o1 + Cl -> ClCCCc1ccco1 + ClCl: 1.157
ClCCC(Cl)c1ccco1 + Cl -> ClCCCc1ccco1 + ClCl: 1.192
OCCCc1ccco1 + Cl -> ClCCCc1ccco1 + O: -0.283
CCC(F)(F)F + CCc1ccccc1 -> FC(F)(F)CCCc1ccccc1 + C: -0.123
CCCC(F)(F)F + Cc1ccccc1 -> FC(F)(F)CCCc1ccccc1 + C: -0.129
FC(F)(F)CCC(Cl)c1ccccc1 + Cl -> FC(F)(F)CCCc1ccccc1 + ClCl: 1.274
O=[N+]([O-])c1ccccc1CCCC(F)(F)F + O -> FC(F)(F)CCCc1ccccc1 + O[N+](=O)[O-]: 1.217
C=COC(F)(F)F + Br -> FC(F)(F)OCCBr: -0.681
FC(F)(F)OCC(Cl)Br + Cl -> FC(F)(F)OCCBr + ClCl: 1.076
FC(F)(F)OCCCl + Br -> FC(F)(F)OCCBr + Cl: -0.098
FC(F)(F)OC(Cl)CBr + Cl -> FC(F)(F)OCCBr + ClCl: 1.220